## Bonds broken and formed (calculated, isolated molecules, 298.15 K, bond dissociation enthalpies in kcal/mol, ±0.4 kcal/mol)

O=[N+]([O-])OCF + ammonia, N -> N[N+](=O)[O-] + OCF; broken N-O in O=[N+]([O-])OCF 35.4, N-H in ammonia, N 107.2; formed N-N in N[N+](=O)[O-] 51.5, O-H in OCF 104.2; ΔH 142.6 - 155.7 = -13.1 kcal/mol